Computed conformers (gas phase, atoms numbered as in the SMILES, hydrogens last, ±0.1 kcal/mol)

C=CC[C@@H](C=C)C[C@@H](C=C)C(=O)OC:

conformer: shape | ΔE (kcal/mol)
1: C1-C2-C3-C4 124°; C2-C3-C4-C5 174°; C3-C4-C5-C6 -123°; C3-C4-C7-C8 172°; C4-C7-C8-C9 179° | 0.00
2: C1-C2-C3-C4 126°; C2-C3-C4-C5 176°; C3-C4-C5-C6 3°; C3-C4-C7-C8 -50°; C4-C7-C8-C9 -178° | 1.03
3: C1-C2-C3-C4 120°; C2-C3-C4-C5 169°; C3-C4-C5-C6 13°; C3-C4-C7-C8 176°; C4-C7-C8-C9 -175° | 1.32
4: C1-C2-C3-C4 122°; C2-C3-C4-C5 173°; C3-C4-C5-C6 -117°; C3-C4-C7-C8 176°; C4-C7-C8-C9 -54° | 1.52
5: C1-C2-C3-C4 114°; C2-C3-C4-C5 -69°; C3-C4-C5-C6 115°; C3-C4-C7-C8 163°; C4-C7-C8-C9 175° | 1.92

C=CC[C@@H](C=C)C[C@H](C=C)C(=O)OC:

1: C1-C2-C3-C4 -115°; C2-C3-C4-C5 -62°; C3-C4-C5-C6 -111°; C3-C4-C7-C8 172°; C4-C7-C8-C9 -66° | 0.00
2: C1-C2-C3-C4 -122°; C2-C3-C4-C5 63°; C3-C4-C5-C6 -118°; C3-C4-C7-C8 178°; C4-C7-C8-C9 -58° | 0.98
3: C1-C2-C3-C4 127°; C2-C3-C4-C5 172°; C3-C4-C5-C6 5°; C3-C4-C7-C8 81°; C4-C7-C8-C9 178° | 1.34
4: C1-C2-C3-C4 126°; C2-C3-C4-C5 176°; C3-C4-C5-C6 -117°; C3-C4-C7-C8 81°; C4-C7-C8-C9 178° | 1.35
5: C1-C2-C3-C4 -123°; C2-C3-C4-C5 58°; C3-C4-C5-C6 -127°; C3-C4-C7-C8 61°; C4-C7-C8-C9 -176° | 1.45

C[S@@](=O)/C=C/C=C/N:

1: C1-S2-C4-C5 -117°; C4-C5-C6-C7 -179°; C6-C7-N8-H16 155° | 0.00
2: C1-S2-C4-C5 125°; C4-C5-C6-C7 180°; C6-C7-N8-H16 -17° | 0.99
3: C1-S2-C4-C5 -118°; C4-C5-C6-C7 27°; C6-C7-N8-H16 -148° | 3.23
4: C1-S2-C4-C5 -117°; C4-C5-C6-C7 -27°; C6-C7-N8-H16 149° | 3.30
5: C1-S2-C4-C5 121°; C4-C5-C6-C7 24°; C6-C7-N8-H16 -151° | 4.09

C[S@@](=O)/C=C/C=C\N:

1: C1-S2-C4-C5 -117°; C4-C5-C6-C7 -179°; C6-C7-N8-H16 -18° | 0.00
2: C1-S2-C4-C5 -118°; C4-C5-C6-C7 -180°; C6-C7-N8-H16 156° | 0.05
3: C1-S2-C4-C5 124°; C4-C5-C6-C7 -179°; C6-C7-N8-H16 21° | 1.78
4: C1-S2-C4-C5 -117°; C4-C5-C6-C7 26°; C6-C7-N8-H16 156° | 1.84
5: C1-S2-C4-C5 124°; C4-C5-C6-C7 -27°; C6-C7-N8-H16 -158° | 2.34

C[S@@](=O)/C=C\C=C\N:

1: C1-S2-C4-C5 120°; C4-C5-C6-C7 -179°; C6-C7-N8-H16 18° | 0.00
2: C1-S2-C4-C5 -117°; C4-C5-C6-C7 180°; C6-C7-N8-H16 -17° | 0.10
3: C1-S2-C4-C5 -122°; C4-C5-C6-C7 180°; C6-C7-N8-H16 17° | 0.15
4: C1-S2-C4-C5 115°; C4-C5-C6-C7 -31°; C6-C7-N8-H16 -159° | 3.66

Fc1ccc(CC[C@@H](S)Cl)cc1:

1: C4-C5-C6-C7 -74°; C5-C6-C7-C8 -58°; C6-C7-C8-S9 176°; C7-C8-S9-H20 -175° | 0.00
2: C4-C5-C6-C7 -72°; C5-C6-C7-C8 -57°; C6-C7-C8-S9 174°; C7-C8-S9-H20 54° | 0.03
3: C4-C5-C6-C7 93°; C5-C6-C7-C8 -179°; C6-C7-C8-S9 174°; C7-C8-S9-H20 -177° | 1.09
4: C4-C5-C6-C7 90°; C5-C6-C7-C8 -178°; C6-C7-C8-S9 172°; C7-C8-S9-H20 53° | 1.14
5: C4-C5-C6-C7 103°; C5-C6-C7-C8 -59°; C6-C7-C8-S9 178°; C7-C8-S9-H20 -62° | 1.36